## Computed deprotonation enthalpies (gas phase, 298.15 K, machine-learned potential, ±2 kJ/mol)

### C=CC(C)(C)CN

ion formed: atom; deprotonation enthalpy (kJ/mol)
- C=CC(C)(C)C[NH-]: N; 1640.2

### C=CC(C)(C)CNC(C)=O

- C=CC(C)(C)C[N-]C(C)=O: N; 1498.3
- C=CC(C)(C)CNC([CH2-])=O: C; 1571.2

### C=CC(C)(C)COC(C)=O

- C=CC(C)(C)COC([CH2-])=O: C; 1543.9

### C=CC(C)(C)CS

- C=CC(C)(C)C[S-]: S; 1470.3

### C=CCC(C)(C)C(C)=O

- C=CCC(C)(C)C([CH2-])=O: C; 1519.9

### C=CCC(C)(C)C(N)=O

- C=CCC(C)(C)C([NH-])=O: N; 1492.2

### C=CCC(C)(C)CN

- C=CCC(C)(C)C[NH-]: N; 1636.6